Enthalpies of homolysis, calculated (isolated molecules, 298.15 K, ±1.9 kJ/mol):

FC(F)C=CC1CC1:

bond: radicals formed | enthalpy of homolysis (kJ/mol)
C-H: F[C](F)C=CC1CC1 + hydrogen atom ([H]) | 379
C-H: FC(F)C=C[C]1CC1 + hydrogen atom ([H]) | 398
C-C: F[CH]F + [CH]=CC1CC1 | 440
C-F: fluorine atom ([F]) + F[CH]C=CC1CC1 | 440
C-H: FC(F)C=[C]C1CC1 + hydrogen atom ([H]) | 448
C-H: FC(F)C=CC1[CH]C1 + hydrogen atom ([H]) | 455
C-C: [CH]=CC(F)F + [CH]1CC1 | 467
C-H: FC(F)[C]=CC1CC1 + hydrogen atom ([H]) | 471

FC=CCl:

C-Cl: [CH]=CF + chlorine atom ([Cl]) | 400
C-H: FC=[C]Cl + hydrogen atom ([H]) | 468
C-H: F[C]=CCl + hydrogen atom ([H]) | 476
C-F: fluorine atom ([F]) + [CH]=CCl | 511

FC=Cc1ccccc1:

C-H: FC=[C]c1ccccc1 + hydrogen atom ([H]) | 445
C-H: FC=Cc1c[c]ccc1 + hydrogen atom ([H]) | 471
C-H: FC=Cc1[c]cccc1 + hydrogen atom ([H]) | 472
C-H: FC=Cc1cc[c]cc1 + hydrogen atom ([H]) | 473
C-H: F[C]=Cc1ccccc1 + hydrogen atom ([H]) | 473
C-C: [CH]=CF + phenyl radical ([c]1ccccc1) | 499
C-F: fluorine atom ([F]) + [CH]=Cc1ccccc1 | 516

FCC=CBr:

C-Br: [CH]=CCF + bromine atom ([Br]) | 335
C-H: F[CH]C=CBr + hydrogen atom ([H]) | 350
C-F: fluorine atom ([F]) + [CH2]C=CBr | 398
C-C: [CH2]F + [CH]=CBr | 421
C-H: FC[C]=CBr + hydrogen atom ([H]) | 455
C-H: FCC=[C]Br + hydrogen atom ([H]) | 455

FCC=CC(F)(F)F:

C-H: F[CH]C=CC(F)(F)F + hydrogen atom ([H]) | 355
C-F: fluorine atom ([F]) + [CH2]C=CC(F)(F)F | 408
C-C: [CH2]F + [CH]=CC(F)(F)F | 436
C-C: [CH]=CCF + F[C](F)F | 461
C-H: FC[C]=CC(F)(F)F + hydrogen atom ([H]) | 469
C-H: FCC=[C]C(F)(F)F + hydrogen atom ([H]) | 482
C-F: FCC=C[C](F)F + fluorine atom ([F]) | 487

FCC=CC1CC1:

C-H: F[CH]C=CC1CC1 + hydrogen atom ([H]) | 350
C-H: FCC=C[C]1CC1 + hydrogen atom ([H]) | 398
C-F: fluorine atom ([F]) + [CH2]C=CC1CC1 | 399
C-C: [CH2]F + [CH]=CC1CC1 | 425
C-H: FCC=[C]C1CC1 + hydrogen atom ([H]) | 447
C-H: FCC=CC1[CH]C1 + hydrogen atom ([H]) | 452
C-H: FC[C]=CC1CC1 + hydrogen atom ([H]) | 461
C-C: [CH]=CCF + [CH]1CC1 | 463